**Computed enthalpies of isomers (isolated molecules, 298.15 K)**

**C5H9BO4 (±0.5 kcal/mol)**

isomer,ΔH relative to the lowest isomer listed (kcal/mol)
C=CCC(=O)OCB(O)O,0.0
OB(O)CO/C=C/[C@@H]1CO1,42.2

**C10H17NO3 (±0.2 kcal/mol)**

isomer,ΔH relative to the lowest isomer listed (kcal/mol)
CC(=O)N[C@@H]1C[C@@H](O)[C@H]2OCCC[C@H]21,0.0
CC(=O)N[C@@H]1C[C@H](O)[C@@H]2OCCC[C@H]21,1.0
CC(=O)N[C@@H]1C[C@@H](O)[C@H]2OCCC[C@@H]21,2.2
CC(=O)N[C@@H]1C[C@@H](O)[C@@H]2OCCC[C@H]21,2.3

**C12H21N3SSi (±0.3 kcal/mol)**

isomer,ΔH relative to the lowest isomer listed (kcal/mol)
C[Si](C)(C)[C@@H]1CCCC[C@@H]1Sc1nccnn1,0.0
C[Si](C)(C)[C@@H]1CCCC[C@H]1Sc1nccnn1,0.2

**C10H11NO (±0.2 kcal/mol)**

isomer,ΔH relative to the lowest isomer listed (kcal/mol)
O=C[C@@H]1C[N@@]1Cc1ccccc1,0.0
O=C[C@@H]1C[N@]1Cc1ccccc1,1.9

**C19H34O2 (±0.3 kcal/mol)**

isomer,ΔH relative to the lowest isomer listed (kcal/mol)
C=COCC[C@@H]1CCCC[C@H]1COC1CCCCCCC1,0.0
C=COCC[C@@H]1CCCC[C@@H]1COC1CCCCCCC1,0.2

**C13H15NO2S (±0.7 kcal/mol)**

isomer,ΔH relative to the lowest isomer listed (kcal/mol)
C=C[C@@H](CC(=O)O)S/C=C/c1ccc(N)cc1,0.0
C=C[C@@H](S/C=C\CC(=O)O)c1ccc(N)cc1,2.4
CS(=O)(=O)[C@H]1C=C[C@H](c2ccc(N)cc2)C=C1,10.5
C=C[C@@H](S/C=C/C(N)=O)c1ccc(OC)cc1,14.9
C=C[C@@H](S/C=C/c1ccc(OC)cc1)C(N)=O,15.5
CS[C@@H]1C=CCC[C@@H]1c1ccc([N+](=O)[O-])cc1,57.9

**C13H24N2O2 (±0.7 kcal/mol)**

isomer,ΔH relative to the lowest isomer listed (kcal/mol)
C[C@@H](N)CC(=O)N[C@@H]1CC[C@@H]2C[C@H](O)CC[C@H]21,0.0
CC(=O)NCNC(=O)[C@@H](CC1CC1)C(C)(C)C,8.9

**C14H21NO (±0.7 kcal/mol)**

isomer,ΔH relative to the lowest isomer listed (kcal/mol)
CC(C)c1ccc(C(C)(C)C)cc1C(N)=O,0.0
CC(=O)Nc1cc(C(C)C)cc(C(C)C)c1,1.7
CC(C)CNC(=O)c1cccc(C(C)C)c1,3.9
CCc1cc(NC(C)=O)ccc1C(C)(C)C,8.0
CN(Cc1ccccc1)C(=O)CC(C)(C)C,13.0
COc1ccc([C@H]2CC[C@H](CN)CC2)cc1,27.1
CC(=O)CN(C)c1cccc(C(C)(C)C)c1,27.1
CO/C(Cc1ccccc1)=N/CC(C)(C)C,27.9
CC(C)[C@@H]1CN(Cc2ccccc2)CCO1,33.4
CN(C)[C@H]1CC[C@@H](Oc2ccccc2)CC1,36.2
C=Cc1ccoc1C[C@@H]1CCNC[C@@H](C)C1,52.4
C#C[C@@]1(OC2CCCC2)NCC[C@H]2CC[C@H]21,89.3